**Reaction enthalpies from bond strengths, calculated (isolated molecules, 298.15 K, bond dissociation enthalpies in kJ/mol, ±2 kJ/mol)**

CP(C)(=O)CC=O + CCl (chloromethane) → CC(=O)CP(C)(C)=O + Cl (hydrogen chloride): ΔH -69.5 kJ/mol
  broken: C-H in CP(C)(=O)CC=O 374.7, C-Cl in CCl (chloromethane) 349.7
  formed: C-C in CC(=O)CP(C)(C)=O 362.8, H-Cl in Cl (hydrogen chloride) 431.1